Computed reaction enthalpies from bond strengths (gas phase, 298.15 K, bond dissociation enthalpies in kcal/mol, from a machine-learned potential, ±0.5 kcal/mol)

O=[N+]([O-])C=CC(F)F + hydrogen ([H][H]) → O=[NH+][O-] + C=CC(F)F; broken N-C in O=[N+]([O-])C=CC(F)F 68.6, H-H in hydrogen ([H][H]) 104.1; formed N-H in O=[NH+][O-] 70.4, C-H in C=CC(F)F 111.8; ΔH 172.7 - 182.2 = -9.5 kcal/mol

O=[N+]([O-])C=CCO + hydrogen sulfide (S) → OCC=CS + O=[NH+][O-]; broken C-N in O=[N+]([O-])C=CCO 72.0, S-H in hydrogen sulfide (S) 90.9; formed C-S in OCC=CS 86.8, N-H in O=[NH+][O-] 70.4; ΔH 162.9 - 157.2 = 5.7 kcal/mol

O=[N+]([O-])C=CO[N+](=O)[O-] + methane (C) → nitromethane (C[N+](=O)[O-]) + C=CO[N+](=O)[O-]; broken N-C in O=[N+]([O-])C=CO[N+](=O)[O-] 70.8, C-H in methane (C) 104.7; formed N-C in nitromethane (C[N+](=O)[O-]) 60.5, C-H in C=CO[N+](=O)[O-] 114.6; ΔH 175.5 - 175.1 = 0.4 kcal/mol